Effects of one substituent, computed (isolated molecules, 298.15 K, machine-learned potential, ±0.6 kcal/mol)

Bond dissociation enthalpy

| substituent | molecule | product | bond dissociation enthalpy (kcal/mol) |
| --- | --- | --- | --- |
| methylsulfonyl | CS(=O)(=O)CC(=O)COC(F)(F)F | CS(=O)(=O)CC(=O)[CH]OC(F)(F)F + [H] | 89.5 |
| fluoromethyl | O=C(CCF)COC(F)(F)F | O=C([CH]OC(F)(F)F)CCF + [H] | 89.8 |
| isopropenyl | C=C(C)CC(=O)COC(F)(F)F | C=C(C)CC(=O)[CH]OC(F)(F)F + [H] | 89.8 |
| hydroxy | O=C(CO)COC(F)(F)F | O=C([CH]OC(F)(F)F)CO + [H] | 89.9 |
| H | CC(=O)COC(F)(F)F | CC(=O)[CH]OC(F)(F)F + [H] | 90.0 |
| acetoxy | CC(=O)OCC(=O)COC(F)(F)F | CC(=O)OCC(=O)[CH]OC(F)(F)F + [H] | 90.5 |

| substituent | molecule | product | bond dissociation enthalpy (kcal/mol) |
| --- | --- | --- | --- |
| dimethylamino | CCCCc1cccc(N(C)C)c1 | CCCCc1cc[c]c(N(C)C)c1 + [H] | 111.4 |
| isopropyl | CCCCc1cccc(C(C)C)c1 | CCCCc1cc[c]c(C(C)C)c1 + [H] | 112.3 |
| cyclopropyl | CCCCc1cccc(C2CC2)c1 | CCCCc1cc[c]c(C2CC2)c1 + [H] | 112.3 |
| vinyl | C=Cc1cccc(CCCC)c1 | C=Cc1[c]ccc(CCCC)c1 + [H] | 112.4 |
| aminomethyl | CCCCc1cccc(CN)c1 | CCCCc1cc[c]c(CN)c1 + [H] | 112.7 |
| phenyl | CCCCc1cccc(-c2ccccc2)c1 | CCCCc1cc[c]c(-c2ccccc2)c1 + [H] | 112.8 |
| methoxy | CCCCc1cccc(OC)c1 | CCCCc1cc[c]c(OC)c1 + [H] | 112.8 |
| hydroxymethyl | CCCCc1cccc(CO)c1 | CCCCc1cc[c]c(CO)c1 + [H] | 112.9 |
| mercapto | CCCCc1cccc(S)c1 | CCCCc1cc[c]c(S)c1 + [H] | 113.1 |
| acetamido | CCCCc1cccc(NC(C)=O)c1 | CCCCc1cc[c]c(NC(C)=O)c1 + [H] | 113.2 |
| ethynyl | C#Cc1cccc(CCCC)c1 | C#Cc1[c]ccc(CCCC)c1 + [H] | 114.2 |
| fluoro | CCCCc1cccc(F)c1 | CCCCc1cc[c]c(F)c1 + [H] | 115.4 |

Hydration of the carbonyl group with O

| substituent | molecule | product | reaction enthalpy (kcal/mol) |
| --- | --- | --- | --- |
| trifluoromethyl | CC(=O)c1cccc(C(F)(F)F)c1 | CC(O)(O)c1cccc(C(F)(F)F)c1 | -3.6 |
| chloro | CC(=O)c1cccc(Cl)c1 | CC(O)(O)c1cccc(Cl)c1 | -3.5 |
| bromo | CC(=O)c1cccc(Br)c1 | CC(O)(O)c1cccc(Br)c1 | -3.5 |
| fluoro | CC(=O)c1cccc(F)c1 | CC(O)(O)c1cccc(F)c1 | -3.4 |
| ethynyl | C#Cc1cccc(C(C)=O)c1 | C#Cc1cccc(C(C)(O)O)c1 | -3.3 |
| acetyl | CC(=O)c1cccc(C(C)=O)c1 | CC(=O)c1cccc(C(C)(O)O)c1 | -3.1 |
| carboxy | CC(=O)c1cccc(C(=O)O)c1 | CC(O)(O)c1cccc(C(=O)O)c1 | -3.1 |
| methoxycarbonyl | COC(=O)c1cccc(C(C)=O)c1 | COC(=O)c1cccc(C(C)(O)O)c1 | -3.0 |
| methyl | CC(=O)c1cccc(C)c1 | Cc1cccc(C(C)(O)O)c1 | -2.8 |
| ethyl | CCc1cccc(C(C)=O)c1 | CCc1cccc(C(C)(O)O)c1 | -2.8 |
| hydroxy | CC(=O)c1cccc(O)c1 | CC(O)(O)c1cccc(O)c1 | -2.8 |
| acetamido | CC(=O)Nc1cccc(C(C)=O)c1 | CC(=O)Nc1cccc(C(C)(O)O)c1 | -2.8 |